Calculated geometry (gas phase, Å, at the energy minimum)

**C=CCOC(=O)c1cccc(OC(C)=O)c1, C12H12O4**

28
C=CCOC(=O)c1cccc(OC(C)=O)c1 C12H12O4
C 3.953 3.812 -2.187
C 2.961 3.677 -1.310
C 2.870 2.535 -0.360
O 1.589 1.907 -0.565
C 1.318 0.906 0.287
O 2.073 0.552 1.158
C -0.013 0.293 0.033
C -0.840 0.718 -1.005
C -2.076 0.110 -1.189
C -2.493 -0.913 -0.346
C -1.652 -1.324 0.679
O -2.052 -2.289 1.596
C -2.399 -3.521 1.122
C -2.804 -4.405 2.260
O -2.371 -3.821 -0.037
C -0.418 -0.737 0.879
H 4.013 4.669 -2.842
H 4.735 3.069 -2.264
H 2.180 4.424 -1.244
H 2.927 2.864 0.677
H 3.660 1.806 -0.529
H -0.514 1.514 -1.655
H -2.722 0.435 -1.991
H -3.451 -1.391 -0.483
H -1.978 -4.494 2.962
H -3.641 -3.955 2.791
H -3.081 -5.381 1.879
H 0.226 -1.061 1.683

Rotational constants (GHz): 1.631, 0.199, 0.185

**C=CCOC(=O)c1cccc(S)c1, C10H10O2S**

23
C=CCOC(=O)c1cccc(S)c1 C10H10O2S
C -0.572 -2.866 3.484
C -0.953 -1.853 2.710
C -1.405 -2.044 1.301
O -0.537 -1.362 0.371
C -0.774 -0.049 0.227
O -1.637 0.545 0.828
C 0.140 0.585 -0.760
C 1.160 -0.125 -1.390
C 1.979 0.531 -2.301
C 1.781 1.875 -2.588
C 0.758 2.585 -1.955
S 0.566 4.289 -2.363
C -0.059 1.936 -1.036
H -0.559 -3.882 3.111
H -0.272 -2.710 4.510
H -0.966 -0.838 3.087
H -1.349 -3.091 1.014
H -2.418 -1.672 1.160
H 1.306 -1.170 -1.166
H 2.775 -0.007 -2.795
H 2.418 2.376 -3.304
H -0.526 4.495 -1.622
H -0.856 2.455 -0.523

Rotational constants (GHz): 1.862, 0.299, 0.269

**C=Cc1cccc(C(=O)OCC(C)C)c1, C13H16O2**

31
C=Cc1cccc(C(=O)OCC(C)C)c1 C13H16O2
C -1.932 5.085 0.671
C -1.480 4.400 1.726
C -0.988 3.017 1.721
C -0.607 2.427 2.929
C -0.136 1.120 2.976
C -0.037 0.373 1.811
C -0.412 0.951 0.596
C -0.318 0.211 -0.692
O -0.604 0.682 -1.766
O 0.125 -1.043 -0.529
C 0.259 -1.801 -1.742
C 0.777 -3.177 -1.382
C 0.834 -4.029 -2.644
C 2.140 -3.099 -0.710
C -0.882 2.257 0.554
H -1.979 4.658 -0.321
H -2.272 6.103 0.785
H -1.467 4.889 2.693
H -0.681 3.004 3.842
H 0.153 0.685 3.922
H 0.328 -0.642 1.832
H 0.950 -1.280 -2.408
H -0.711 -1.851 -2.235
H 0.064 -3.626 -0.685
H -0.144 -4.113 -3.117
H 1.186 -5.033 -2.412
H 1.524 -3.594 -3.369
H 2.101 -2.500 0.198
H 2.497 -4.095 -0.449
H 2.870 -2.646 -1.384
H -1.157 2.665 -0.408

Rotational constants (GHz): 1.543, 0.252, 0.221

**C=Cc1cccc(C(=O)OCC(F)(F)F)c1, C11H9F3O2**

25
C=Cc1cccc(C(=O)OCC(F)(F)F)c1 C11H9F3O2
C -2.244 -0.158 2.808
C -1.338 -1.139 2.799
C -0.252 -1.312 1.825
C 0.674 -2.341 2.015
C 1.722 -2.544 1.123
C 1.863 -1.717 0.020
C 0.942 -0.688 -0.183
C 1.120 0.166 -1.382
O 2.011 0.057 -2.186
O 0.156 1.108 -1.493
C 0.293 1.931 -2.638
C -0.859 2.903 -2.611
F -0.841 3.671 -1.523
F -0.783 3.702 -3.679
F -2.037 2.282 -2.648
C -0.105 -0.486 0.707
H -2.253 0.631 2.070
H -3.006 -0.123 3.572
H -1.382 -1.892 3.578
H 0.568 -2.991 2.874
H 2.424 -3.348 1.290
H 2.664 -1.853 -0.692
H 1.229 2.485 -2.615
H 0.244 1.344 -3.552
H -0.808 0.312 0.521

Rotational constants (GHz): 0.875, 0.275, 0.218

**C=Cc1cccc(C(=O)OCCC)c1, C12H14O2**

28
C=Cc1cccc(C(=O)OCCC)c1 C12H14O2
C 2.101 -1.366 -2.709
C 0.957 -0.971 -3.273
C -0.193 -0.370 -2.585
C -1.362 -0.120 -3.308
C -2.478 0.448 -2.701
C -2.440 0.781 -1.356
C -1.278 0.541 -0.622
C -1.275 0.920 0.817
O -2.210 1.431 1.385
O -0.114 0.629 1.422
C -0.048 0.982 2.815
C 1.304 0.544 3.326
C 1.490 -0.966 3.287
C -0.166 -0.029 -1.230
H 2.889 -1.797 -3.308
H 2.284 -1.277 -1.647
H 0.835 -1.100 -4.343
H -1.394 -0.375 -4.360
H -3.371 0.631 -3.280
H -3.289 1.228 -0.859
H -0.861 0.482 3.341
H -0.194 2.057 2.909
H 1.403 0.909 4.349
H 2.079 1.038 2.737
H 1.391 -1.344 2.271
H 2.473 -1.248 3.659
H 0.742 -1.463 3.904
H 0.724 -0.196 -0.641

Rotational constants (GHz): 0.974, 0.424, 0.304

**C=Cc1cccc(C(=O)OCCl)c1, C10H9ClO2**

22
C=Cc1cccc(C(=O)OCCl)c1 C10H9ClO2
C 2.020 -1.341 2.463
C 0.889 -1.926 2.059
C 0.019 -1.472 0.966
C -0.993 -2.318 0.507
C -1.832 -1.940 -0.538
C -1.675 -0.701 -1.137
C -0.677 0.161 -0.678
C -0.559 1.484 -1.335
O -1.216 1.851 -2.271
O 0.386 2.267 -0.741
C 0.587 3.519 -1.339
Cl 1.758 3.411 -2.672
C 0.163 -0.219 0.363
H 2.592 -1.758 3.278
H 2.409 -0.448 1.995
H 0.568 -2.834 2.557
H -1.120 -3.286 0.974
H -2.606 -2.612 -0.878
H -2.312 -0.379 -1.948
H -0.336 3.908 -1.752
H 1.015 4.162 -0.581
H 0.920 0.469 0.707

Rotational constants (GHz): 1.201, 0.374, 0.299